## Conformers (computed, gas phase, atoms numbered as in the SMILES, hydrogens last, from a machine-learned potential, ±0.004 eV)

### N/N=C\C=C/S

{"conformer": "1", "shape": "H7-N1-N2-C3 156°; N2-C3-C4-C5 52°; C4-C5-S6-H12 -17°", "relative_energy_ev": 0.000}
{"conformer": "2", "shape": "H7-N1-N2-C3 40°; N2-C3-C4-C5 -167°; C4-C5-S6-H12 -168°", "relative_energy_ev": 0.009}
{"conformer": "3", "shape": "H7-N1-N2-C3 162°; N2-C3-C4-C5 -160°; C4-C5-S6-H12 10°", "relative_energy_ev": 0.016}
{"conformer": "4", "shape": "H7-N1-N2-C3 29°; N2-C3-C4-C5 -61°; C4-C5-S6-H12 -9°", "relative_energy_ev": 0.057}

### O=C[C@H](Cc1cccs1)c1ccco1

{"conformer": "1", "shape": "O1-C2-C3-C4 -5°; C2-C3-C4-C5 177°; C3-C4-C5-C6 -90°; C2-C3-C10-C11 -113°", "relative_energy_ev": 0.000}
{"conformer": "2", "shape": "O1-C2-C3-C4 -11°; C2-C3-C4-C5 -76°; C3-C4-C5-C6 82°; C2-C3-C10-C11 25°", "relative_energy_ev": 0.020}
{"conformer": "3", "shape": "O1-C2-C3-C4 4°; C2-C3-C4-C5 179°; C3-C4-C5-C6 89°; C2-C3-C10-C11 50°", "relative_energy_ev": 0.026}
{"conformer": "4", "shape": "O1-C2-C3-C4 16°; C2-C3-C4-C5 73°; C3-C4-C5-C6 -89°; C2-C3-C10-C11 34°", "relative_energy_ev": 0.032}
{"conformer": "5", "shape": "O1-C2-C3-C4 10°; C2-C3-C4-C5 75°; C3-C4-C5-C6 -88°; C2-C3-C10-C11 -111°", "relative_energy_ev": 0.033}